## Computed conformers (gas phase, atoms numbered as in the SMILES, hydrogens last, ±0.4 kJ/mol)

### CCCC(=O)/C=C(\O)C(F)(F)F

| conformer | shape | ΔE (kJ/mol) |
| --- | --- | --- |
| 1 | C1-C2-C3-C4 -180°; C2-C3-C4-O5 0°; C3-C4-C6-C7 -180°; C6-C7-O8-H21 0°; C6-C7-C9-F10 120°; hydrogen bond O8-H···O5 1.67 Å | 0.0 |
| 2 | C1-C2-C3-C4 71°; C2-C3-C4-O5 13°; C3-C4-C6-C7 -179°; C6-C7-O8-H21 0°; C6-C7-C9-F10 119°; hydrogen bond O8-H···O5 1.67 Å | 0.2 |
| 3 | C1-C2-C3-C4 72°; C2-C3-C4-O5 6°; C3-C4-C6-C7 -178°; C6-C7-O8-H21 0°; C6-C7-C9-F10 -120°; hydrogen bond O8-H···O5 1.67 Å | 0.4 |
| 4 | C1-C2-C3-C4 -61°; C2-C3-C4-O5 110°; C3-C4-C6-C7 177°; C6-C7-O8-H21 0°; C6-C7-C9-F10 118°; hydrogen bond O8-H···O5 1.66 Å | 1.6 |

### C#C[C@@]1([C@@H](CN2CC[C@@H](C=C)C2)[N+](=O)[O-])C[C@@H](Br)C[C@H]1NC

| conformer | shape | ΔE (kJ/mol) |
| --- | --- | --- |
| 1 | C2-C3-C4-C5 69°; C3-C4-C5-N6 -179°; C4-C5-N6-C7 -169°; C8-C9-C10-C11 105°; C3-C4-N13-O14 -65° | 0.0 |
| 2 | C2-C3-C4-C5 71°; C3-C4-C5-N6 -177°; C4-C5-N6-C7 71°; C8-C9-C10-C11 125°; C3-C4-N13-O14 111° | 1.1 |
| 3 | C2-C3-C4-C5 68°; C3-C4-C5-N6 -179°; C4-C5-N6-C7 -164°; C8-C9-C10-C11 28°; C3-C4-N13-O14 109° | 4.3 |
| 4 | C2-C3-C4-C5 -42°; C3-C4-C5-N6 -163°; C4-C5-N6-C7 165°; C8-C9-C10-C11 -125°; C3-C4-N13-O14 104° | 5.7 |
| 5 | C2-C3-C4-C5 -43°; C3-C4-C5-N6 -164°; C4-C5-N6-C7 -80°; C8-C9-C10-C11 -120°; C3-C4-N13-O14 105° | 5.7 |

### C#C[C@@]1([C@@H](CN2CC[C@H](C=C)C2)[N+](=O)[O-])C[C@@H](Br)C[C@@H]1NC

| conformer | shape | ΔE (kJ/mol) |
| --- | --- | --- |
| 1 | C2-C3-C4-C5 -30°; C3-C4-C5-N6 -179°; C4-C5-N6-C7 76°; C8-C9-C10-C11 119°; C3-C4-N13-O14 105° | 0.0 |
| 2 | C2-C3-C4-C5 -45°; C3-C4-C5-N6 -72°; C4-C5-N6-C7 -77°; C8-C9-C10-C11 123°; C3-C4-N13-O14 97° | 3.1 |
| 3 | C2-C3-C4-C5 -51°; C3-C4-C5-N6 -174°; C4-C5-N6-C7 -164°; C8-C9-C10-C11 126°; C3-C4-N13-O14 96° | 3.6 |
| 4 | C2-C3-C4-C5 61°; C3-C4-C5-N6 -179°; C4-C5-N6-C7 75°; C8-C9-C10-C11 -25°; C3-C4-N13-O14 -75°; hydrogen bond N21-H···O15 2.18 Å | 7.0 |
| 5 | C2-C3-C4-C5 -52°; C3-C4-C5-N6 -160°; C4-C5-N6-C7 -62°; C8-C9-C10-C11 119°; C3-C4-N13-O14 93° | 13.5 |